**Calculated conformers (gas phase, atoms numbered as in the SMILES, hydrogens last, machine-learned potential, ±0.1 kcal/mol)**

C[Si](C)(C)/C(CS)=N/O:

conformer,shape,ΔE (kcal/mol)
1,C1-Si2-C5-C6 -69°; Si2-C5-C6-S7 -98°; C5-C6-S7-H21 -62°; C5-N8-O9-H22 178°,0.00
2,C1-Si2-C5-C6 170°; Si2-C5-C6-S7 -99°; C5-C6-S7-H21 70°; C5-N8-O9-H22 -180°,1.47
3,C1-Si2-C5-C6 -67°; Si2-C5-C6-S7 -97°; C5-C6-S7-H21 160°; C5-N8-O9-H22 180°,2.45

C[Si](C)(C)/C(CS)=N\O:

conformer,shape,ΔE (kcal/mol)
1,C1-Si2-C5-C6 -110°; Si2-C5-C6-S7 72°; C5-C6-S7-H21 60°; C5-N8-O9-H22 179°,0.00
2,C1-Si2-C5-C6 -111°; Si2-C5-C6-S7 76°; C5-C6-S7-H21 -154°; C5-N8-O9-H22 -180°,1.69
3,C1-Si2-C5-C6 117°; Si2-C5-C6-S7 -72°; C5-C6-S7-H21 90°; C5-N8-O9-H22 179°,1.90

C[Si](C)(C)C/C(=N\O)C1CCC1:

conformer,shape,ΔE (kcal/mol)
1,C1-Si2-C5-C6 62°; Si2-C5-C6-N7 -88°; C6-N7-O8-H24 -178°; C5-C6-C9-C10 176°,0.00
2,C1-Si2-C5-C6 -123°; Si2-C5-C6-N7 73°; C6-N7-O8-H24 179°; C5-C6-C9-C10 60°,0.63

C[Si](C)(C)C/C(=N\O)c1ccc(C#N)cc1:

conformer,shape,ΔE (kcal/mol)
1,C1-Si2-C5-C6 66°; Si2-C5-C6-N7 93°; C6-N7-O8-H28 177°; C5-C6-C9-C10 158°,0.00
2,C1-Si2-C5-C6 179°; Si2-C5-C6-N7 -92°; C6-N7-O8-H28 -178°; C5-C6-C9-C10 15°,0.04
3,C1-Si2-C5-C6 -171°; Si2-C5-C6-N7 89°; C6-N7-O8-H28 178°; C5-C6-C9-C10 179°,0.07
4,C1-Si2-C5-C6 -59°; Si2-C5-C6-N7 -90°; C6-N7-O8-H28 -178°; C5-C6-C9-C10 -174°,0.12

C[Si](C)(C)C/C(CCl)=N/O:

conformer,shape,ΔE (kcal/mol)
1,C1-Si2-C5-C6 170°; Si2-C5-C6-C7 -90°; C5-C6-C7-Cl8 -73°; C6-N9-O10-H24 -178°,0.00
2,C1-Si2-C5-C6 75°; Si2-C5-C6-C7 130°; C5-C6-C7-Cl8 -62°; C6-N9-O10-H24 -179°,0.69

C[Si](C)(C)C/C(CCl)=N\O:

conformer,shape,ΔE (kcal/mol)
1,C1-Si2-C5-C6 119°; Si2-C5-C6-C7 -106°; C5-C6-C7-Cl8 57°; C6-N9-O10-H24 179°,0.00
2,C1-Si2-C5-C6 62°; Si2-C5-C6-C7 89°; C5-C6-C7-Cl8 65°; C6-N9-O10-H24 -177°,0.09